## Computed geometry of COC(=O)[C@H]1CCc2ccc(/C=C\c3cnns3)cc21, C15H14N2O2S (isolated molecules, Å, at the energy minimum)

Rotational constants (GHz): 0.461, 0.267, 0.184

34
COC(=O)[C@H]1CCc2ccc(/C=C\c3cnns3)cc21 C15H14N2O2S
C 3.464 0.773 0.225
O 2.193 1.188 -0.307
C 1.807 0.517 -1.404
O 2.467 -0.345 -1.923
C 0.446 0.981 -1.873
C 0.075 0.431 -3.259
C -1.451 0.252 -3.238
C -1.747 0.041 -1.779
C -2.896 -0.454 -1.178
C -2.962 -0.511 0.210
C -1.894 -0.084 1.007
C -2.042 -0.157 2.467
C -1.103 -0.375 3.403
C 0.304 -0.705 3.175
C 0.867 -1.587 2.281
N 2.219 -1.698 2.363
N 2.754 -0.958 3.273
S 1.583 -0.071 4.093
C -0.747 0.434 0.392
C -0.680 0.474 -0.991
H 4.248 0.958 -0.504
H 3.440 -0.283 0.476
H 3.614 1.374 1.114
H 0.450 2.074 -1.855
H 0.562 -0.536 -3.373
H 0.420 1.075 -4.065
H -1.959 1.155 -3.589
H -1.786 -0.573 -3.864
H -3.734 -0.787 -1.776
H -3.853 -0.895 0.689
H -3.053 -0.014 2.832
H -1.410 -0.332 4.440
H 0.332 -2.172 1.551
H 0.073 0.808 0.987